## Calculated molecules in contact (isolated molecules, best geometry found, against the relaxed molecules far apart, from a machine-learned potential, ±0.4 kJ/mol)

pair: interaction energy (kJ/mol); closest contact
C[C@@H](F)Cl with CBr (bromomethane): -14; F···H 2.45 Å
c1ccncc1 (pyridine) with c1ccsc1 (thiophene): -14; N···H 3.29 Å
C=CCC(C)=N with C=O (formaldehyde): -17; H···O 2.60 Å
C=C=CCSC with c1ccsc1 (thiophene): -17; H···C 2.73 Å
C=C=CSC with c1ccncc1 (pyridine): -21; H···N 2.63 Å
N#CCCC#N with CF (fluoromethane): -21; H···F 2.41 Å
C=C/C=C/CCl with CC(N)=O (acetamide): -26; H···H 2.39 Å
N[C@@H]1CCN=N1 with CNC(C)=O (N-methylacetamide): -28; N···H 2.09 Å
C=CCCC#N with Oc1ccccc1 (phenol): -30; N···H 1.97 Å
CNC(C)=O (N-methylacetamide) with C1CCOC1 (tetrahydrofuran): -31; H···O 1.93 Å
CC[C@@H](Cl)C=O with OC=O: -37; O···H 1.78 Å
O=CC(=O)CF with c1cnc[nH]1: -40; O···H 2.45 Å